Computed electron affinities of radicals (gas phase, 298.15 K, ±1.9 kJ/mol)

| radical | anion | electron affinity (kJ/mol) |
| --- | --- | --- |
| C=CC[C](C)C=O | C=CC[C-](C)C=O | 163.0 |
| C=C(C)C[C](C=O)C1CC1 | C=C(C)C[C-](C=O)C1CC1 | 170.5 |
| C=C[C](C)C=O | C=C[C-](C)C=O | 180.1 |
| C=CC[C](C=O)C(=C)C | C=CC[C-](C=O)C(=C)C | 196.7 |
| C=CC([CH]C#N)C=O | C=CC(C=O)[CH-]C#N | 198.4 |
| C=C(C)C[C](C=O)c1ccc(C)cc1 | C=C(C)C[C-](C=O)c1ccc(C)cc1 | 201.7 |
| C=C[C](C=O)CCO | C=C[C-](C=O)CCO | 214.1 |
| C=C(C)C[C](C=O)OC(F)(F)F | C=C(C)C[C-](C=O)OC(F)(F)F | 223.7 |
| C=C[C](C=O)CC#N | C=C[C-](C=O)CC#N | 226.3 |